# Conformers, calculated (isolated molecules, atoms numbered as in the SMILES, hydrogens last, from a machine-learned potential, ±0.1 kcal/mol)

## CC(=O)[C@@H]1CC[C@H](CCl)C1

conformer: shape | energy above the lowest (kcal/mol)
1: C1-C2-C4-C5 -83°; C6-C7-C8-Cl9 62° | 0.00
2: C1-C2-C4-C5 -87°; C6-C7-C8-Cl9 175° | 0.01
3: C1-C2-C4-C5 -85°; C6-C7-C8-Cl9 65° | 0.25
4: C1-C2-C4-C5 -87°; C6-C7-C8-Cl9 177° | 0.30

## CC(=O)[C@@H]1CC[C@H](Cl)C1

1: C1-C2-C4-C5 -171° | 0.00
2: C1-C2-C4-C5 -55° | 0.03
3: C1-C2-C4-C5 -85° | 0.17
4: C1-C2-C4-C5 171° | 0.72
5: C1-C2-C4-C5 48° | 1.73

## CC(=O)[C@@H]1CC[C@@H](N(C)C)C1

1: C1-C2-C4-C5 -74°; C6-C7-N8-C9 177° | 0.00
2: C1-C2-C4-C5 -159°; C6-C7-N8-C9 178° | 0.32
3: C1-C2-C4-C5 77°; C6-C7-N8-C9 -180° | 1.34
4: C1-C2-C4-C5 -73°; C6-C7-N8-C9 67° | 1.93
5: C1-C2-C4-C5 -158°; C6-C7-N8-C9 -76° | 2.04

## CC(=O)[C@@H]1CC[C@H](N(C)C)C1

1: C1-C2-C4-C5 -174°; C6-C7-N8-C9 -179° | 0.00
2: C1-C2-C4-C5 -42°; C6-C7-N8-C9 66° | 0.41
3: C1-C2-C4-C5 -72°; C6-C7-N8-C9 62° | 0.54
4: C1-C2-C4-C5 -87°; C6-C7-N8-C9 75° | 1.12
5: C1-C2-C4-C5 48°; C6-C7-N8-C9 -178° | 1.24